## Enthalpies of homolysis, calculated (isolated molecules, 298.15 K, some bonds left out, from a machine-learned potential, ±2 kJ/mol)

### CS(=O)(=O)CCCCC(=O)O

bond,radicals formed,enthalpy of homolysis (kJ/mol)
C-S,[CH3] (methyl radical) + O=C(O)CCCC[S](=O)=O,300.2
C-S,C[S](=O)=O + [CH2]CCCC(=O)O,303.9
C-C,[CH2]S(C)(=O)=O + [CH2]CCC(=O)O,390.0
C-C,[CH2]CS(C)(=O)=O + [CH2]CC(=O)O,372.8
C-C,[CH2]CCS(C)(=O)=O + [CH2]C(=O)O,363.4
C-C,[CH2]CCCS(C)(=O)=O + O=[C]O,392.3
C-O,CS(=O)(=O)CCCC[C]=O + [OH] (hydroxyl radical),460.5
C-H,[CH2]S(=O)(=O)CCCCC(=O)O + [H] (hydrogen atom),437.8
C-H,CS(=O)(=O)[CH]CCCC(=O)O + [H] (hydrogen atom),412.3
C-H,CS(=O)(=O)C[CH]CCC(=O)O + [H] (hydrogen atom),403.1
C-H,CS(=O)(=O)CC[CH]CC(=O)O + [H] (hydrogen atom),415.6
C-H,CS(=O)(=O)CCC[CH]C(=O)O + [H] (hydrogen atom),396.2
O-H,CS(=O)(=O)CCCCC([O])=O + [H] (hydrogen atom),458.5

### CS(=O)(=O)CCCCC(=O)OO

bond,radicals formed,enthalpy of homolysis (kJ/mol)
C-S,[CH3] (methyl radical) + O=C(CCCC[S](=O)=O)OO,300.7
C-S,C[S](=O)=O + [CH2]CCCC(=O)OO,303.8
C-C,[CH2]S(C)(=O)=O + [CH2]CCC(=O)OO,391.7
C-C,[CH2]CS(C)(=O)=O + [CH2]CC(=O)OO,375.2
C-C,[CH2]CCS(C)(=O)=O + [CH2]C(=O)OO,364.7
C-O,CS(=O)(=O)CCCC[C]=O + [O]O,349.0
O-O,CS(=O)(=O)CCCCC([O])=O + [OH] (hydroxyl radical),192.7
C-H,[CH2]S(=O)(=O)CCCCC(=O)OO + [H] (hydrogen atom),438.1
C-H,CS(=O)(=O)[CH]CCCC(=O)OO + [H] (hydrogen atom),418.7
C-H,CS(=O)(=O)C[CH]CCC(=O)OO + [H] (hydrogen atom),407.9
C-H,CS(=O)(=O)CC[CH]CC(=O)OO + [H] (hydrogen atom),412.6
C-H,CS(=O)(=O)CCC[CH]C(=O)OO + [H] (hydrogen atom),396.4
O-H,CS(=O)(=O)CCCCC(=O)O[O] + [H] (hydrogen atom),407.9

### CS(=O)(=O)CCCCC(F)(F)F

bond,radicals formed,enthalpy of homolysis (kJ/mol)
C-S,[CH3] (methyl radical) + O=[S](=O)CCCCC(F)(F)F,300.3
C-S,C[S](=O)=O + [CH2]CCCC(F)(F)F,301.0
C-C,[CH2]S(C)(=O)=O + [CH2]CCC(F)(F)F,387.6
C-C,[CH2]CS(C)(=O)=O + [CH2]CC(F)(F)F,373.1
C-C,[CH2]CCS(C)(=O)=O + [CH2]C(F)(F)F,389.7
C-C,[CH2]CCCS(C)(=O)=O + F[C](F)F,425.4
C-F,CS(=O)(=O)CCCC[C](F)F + [F] (fluorine atom),535.3
C-H,[CH2]S(=O)(=O)CCCCC(F)(F)F + [H] (hydrogen atom),438.5
C-H,CS(=O)(=O)[CH]CCCC(F)(F)F + [H] (hydrogen atom),418.0
C-H,CS(=O)(=O)C[CH]CCC(F)(F)F + [H] (hydrogen atom),411.4
C-H,CS(=O)(=O)CC[CH]CC(F)(F)F + [H] (hydrogen atom),417.6
C-H,CS(=O)(=O)CCC[CH]C(F)(F)F + [H] (hydrogen atom),424.0